## Bond strengths (computed, gas phase, 298.15 K, some bonds left out, machine-learned potential, ±0.6 kcal/mol)

### CP(C)COC(=N)CBr

bond: radicals formed | bond dissociation enthalpy (kcal/mol)
C-Br: [CH2]C(=N)OCP(C)C + [Br] (bromine atom) | 63.0
C-P: C[P]C + [CH2]OC(=N)CBr | 71.1
C-P: [CH3] (methyl radical) + C[P]COC(=N)CBr | 75.5
C-O: [CH2]P(C)C + N=C([O])CBr | 75.8
C-O: CP(C)C[O] + N=[C]CBr | 91.9
C-C: CP(C)CO[C]=N + [CH2]Br | 92.0
C-H: CP(C)COC(=N)[CH]Br + [H] (hydrogen atom) | 92.8
C-H: CP(C)[CH]OC(=N)CBr + [H] (hydrogen atom) | 95.1
C-H: [CH2]P(C)COC(=N)CBr + [H] (hydrogen atom) | 97.9
N-H: CP(C)COC(=[N])CBr + [H] (hydrogen atom) | 99.5

### CCOC1CNC2CCCCNCC21

C-O: [CH2]C (ethyl radical) + [O]C1CNC2CCCCNCC12 | 83.8
C-O: CC[O] + [CH]1CNC2CCCCNCC12 | 85.3
C-C: [CH3] (methyl radical) + [CH2]OC1CNC2CCCCNCC21 | 87.4
C-H: CCOC1[CH]NC2CCCCNCC21 + [H] (hydrogen atom) | 89.4
C-H: CCOC1CN[C]2CCCCNCC21 + [H] (hydrogen atom) | 90.0
C-H: CCOC1CNC2CCCCN[CH]C21 + [H] (hydrogen atom) | 91.0
C-H: CCOC1CNC2CCC[CH]NCC21 + [H] (hydrogen atom) | 92.0
N-H: CCOC1C[N]C2CCCCNCC21 + [H] (hydrogen atom) | 93.5
N-H: CCOC1CNC2CCCC[N]CC21 + [H] (hydrogen atom) | 94.1
C-H: C[CH]OC1CNC2CCCCNCC21 + [H] (hydrogen atom) | 94.4
C-H: CCO[C]1CNC2CCCCNCC12 + [H] (hydrogen atom) | 95.4
C-H: CCOC1CNC2CCCCNC[C]21 + [H] (hydrogen atom) | 95.6
C-H: CCOC1CNC2C[CH]CCNCC21 + [H] (hydrogen atom) | 96.6
C-H: CCOC1CNC2CC[CH]CNCC21 + [H] (hydrogen atom) | 96.9
C-H: CCOC1CNC2[CH]CCCNCC21 + [H] (hydrogen atom) | 98.1
C-H: [CH2]COC1CNC2CCCCNCC21 + [H] (hydrogen atom) | 102.7

### OOCCCl

O-O: [OH] (hydroxyl radical) + [O]CCCl | 44.1
C-O: [O]O + [CH2]CCl | 69.1
C-Cl: [CH2]COO + [Cl] (chlorine atom) | 84.8
O-H: [O]OCCCl + [H] (hydrogen atom) | 86.4
C-H: OOC[CH]Cl + [H] (hydrogen atom) | 97.8

### CC(=O)Oc1cccc(NC(=O)CS(C)(=O)=O)c1

C-S: [CH2]C(=O)Nc1cccc(OC(C)=O)c1 + C[S](=O)=O | 69.0
C-S: CC(=O)Oc1cccc(NC(=O)C[S](=O)=O)c1 + [CH3] (methyl radical) | 74.8
C-O: C[C]=O (acetyl radical) + CS(=O)(=O)CC(=O)Nc1cccc([O])c1 | 77.1
C-N: CC(=O)Oc1cccc([NH])c1 + CS(=O)(=O)C[C]=O | 89.0
C-C: CC(=O)Oc1cccc(N[C]=O)c1 + [CH2]S(C)(=O)=O | 91.5
C-C: [CH3] (methyl radical) + CS(=O)(=O)CC(=O)Nc1cccc(O[C]=O)c1 | 93.3
C-H: [CH2]C(=O)Oc1cccc(NC(=O)CS(C)(=O)=O)c1 + [H] (hydrogen atom) | 98.7
C-H: CC(=O)Oc1cccc(NC(=O)[CH]S(C)(=O)=O)c1 + [H] (hydrogen atom) | 99.5
C-O: CC([O])=O + CS(=O)(=O)CC(=O)Nc1c[c]ccc1 | 100.0
N-H: CC(=O)Oc1cccc([N]C(=O)CS(C)(=O)=O)c1 + [H] (hydrogen atom) | 100.5
C-H: [CH2]S(=O)(=O)CC(=O)Nc1cccc(OC(C)=O)c1 + [H] (hydrogen atom) | 105.1
C-H: CC(=O)Oc1c[c]cc(NC(=O)CS(C)(=O)=O)c1 + [H] (hydrogen atom) | 113.3
C-N: CC(=O)Oc1c[c]ccc1 + CS(=O)(=O)CC([NH])=O | 113.5
C-H: CC(=O)Oc1cc[c]c(NC(=O)CS(C)(=O)=O)c1 + [H] (hydrogen atom) | 114.4
C-H: CC(=O)Oc1[c]ccc(NC(=O)CS(C)(=O)=O)c1 + [H] (hydrogen atom) | 114.4
C-H: CC(=O)Oc1[c]c(NC(=O)CS(C)(=O)=O)ccc1 + [H] (hydrogen atom) | 115.3

### CSc1ccc2c(C(=O)O)c[nH]c2c1

C-S: [CH3] (methyl radical) + O=C(O)c1c[nH]c2cc([S])ccc12 | 65.1
C-S: C[S] + O=C(O)c1c[nH]c2c[c]ccc12 | 86.0
N-H: CSc1ccc2c(c1)[N]C=C2C(=O)O + [H] (hydrogen atom) | 91.2
C-H: [CH2]Sc1ccc2c(C(=O)O)c[nH]c2c1 + [H] (hydrogen atom) | 93.4
C-O: CSc1ccc2c([C]=O)c[nH]c2c1 + [OH] (hydroxyl radical) | 108.8
O-H: CSc1ccc2c(C([O])=O)c[nH]c2c1 + [H] (hydrogen atom) | 109.3
C-H: CSc1[c]cc2c(C(=O)O)c[nH]c2c1 + [H] (hydrogen atom) | 112.2
C-H: CSc1[c]c2[nH]cc(C(=O)O)c2cc1 + [H] (hydrogen atom) | 113.0
C-H: CSc1c[c]c2c(C(=O)O)c[nH]c2c1 + [H] (hydrogen atom) | 114.6
C-C: CSc1ccc2[c]c[nH]c2c1 + O=[C]O | 116.4
C-H: CSc1ccc2c(C(=O)O)[c][nH]c2c1 + [H] (hydrogen atom) | 120.4

### COCCCCS(C)(=O)=O

C-S: COCCCC[S](=O)=O + [CH3] (methyl radical) | 71.3
C-S: [CH2]CCCOC + C[S](=O)=O | 72.7
C-O: [CH3] (methyl radical) + CS(=O)(=O)CCCC[O] | 84.5
C-O: C[O] (methoxy radical) + [CH2]CCCS(C)(=O)=O | 86.6
C-C: [CH2]OC + [CH2]CCS(C)(=O)=O | 87.4
C-C: [CH2]COC + [CH2]CS(C)(=O)=O | 89.7
C-C: [CH2]CCOC + [CH2]S(C)(=O)=O | 93.3
C-H: CO[CH]CCCS(C)(=O)=O + [H] (hydrogen atom) | 95.2
C-H: [CH2]OCCCCS(C)(=O)=O + [H] (hydrogen atom) | 96.2
C-H: COCC[CH]CS(C)(=O)=O + [H] (hydrogen atom) | 96.7
C-H: COCCC[CH]S(C)(=O)=O + [H] (hydrogen atom) | 99.5
C-H: COC[CH]CCS(C)(=O)=O + [H] (hydrogen atom) | 99.6
C-H: [CH2]S(=O)(=O)CCCCOC + [H] (hydrogen atom) | 104.5

### COC(CCC(=O)O)=NCB(O)O

C-O: [CH3] (methyl radical) + [O]C(CCC(=O)O)=NCB(O)O | 67.1
C-N: COC(=[N])CCC(=O)O + [CH2]B(O)O | 77.8
C-C: [CH2]C(=NCB(O)O)OC + [CH2]C(=O)O | 79.6
C-H: COC(CCC(=O)O)=N[CH]B(O)O + [H] (hydrogen atom) | 85.4
C-H: COC([CH]CC(=O)O)=NCB(O)O + [H] (hydrogen atom) | 92.4
C-O: C[O] (methoxy radical) + O=C(O)CC[C]=NCB(O)O | 93.6
C-C: [CH2]CC(=NCB(O)O)OC + O=[C]O | 93.8
C-B: [CH2]N=C(CCC(=O)O)OC + O[B]O | 95.1
C-C: CO[C]=NCB(O)O + [CH2]CC(=O)O | 95.5
C-H: COC(C[CH]C(=O)O)=NCB(O)O + [H] (hydrogen atom) | 96.5
C-H: [CH2]OC(CCC(=O)O)=NCB(O)O + [H] (hydrogen atom) | 98.9
C-O: COC(CC[C]=O)=NCB(O)O + [OH] (hydroxyl radical) | 110.4
O-H: COC(CCC([O])=O)=NCB(O)O + [H] (hydrogen atom) | 111.0
O-H: COC(CCC(=O)O)=NCB([O])O + [H] (hydrogen atom) | 115.3
B-O: COC(CCC(=O)O)=NC[B]O + [OH] (hydroxyl radical) | 150.6

### C#CCOC(=O)CCc1ccccc1

C-C: C#CCOC([CH2])=O + [CH2]c1ccccc1 (benzyl radical) | 74.4
C-O: C#C[CH2] + [O]C(=O)CCc1ccccc1 | 74.9
C-H: C#C[CH]OC(=O)CCc1ccccc1 + [H] (hydrogen atom) | 87.6
C-H: C#CCOC(=O)C[CH]c1ccccc1 + [H] (hydrogen atom) | 88.6
C-H: C#CCOC(=O)[CH]Cc1ccccc1 + [H] (hydrogen atom) | 94.2
C-C: C#CCO[C]=O + [CH2]Cc1ccccc1 | 95.1
C-O: C#CC[O] + O=[C]CCc1ccccc1 | 100.2
C-C: C#CCOC(=O)C[CH2] + [c]1ccccc1 (phenyl radical) | 103.1
C-H: C#CCOC(=O)CCc1[c]cccc1 + [H] (hydrogen atom) | 112.3
C-H: C#CCOC(=O)CCc1c[c]ccc1 + [H] (hydrogen atom) | 112.5
C-H: C#CCOC(=O)CCc1cc[c]cc1 + [H] (hydrogen atom) | 112.9
C-C: [C]#C + [CH2]OC(=O)CCc1ccccc1 | 121.2
C-H: [C]#CCOC(=O)CCc1ccccc1 + [H] (hydrogen atom) | 133.8